**Bond lengths and angles (computed, gas phase, atoms numbered as in the SMILES, hydrogens last)**

CCO[C@H]1[C@H](NOC(=O)OC)[C@H](NC)c2ncnnc2[C@H]1CO

| bond | length (Å) |
| --- | --- |
| C1-C2 | 1.515 |
| C2-O3 | 1.423 |
| O3-C4 | 1.423 |
| C4-C5 | 1.529 |
| C5-N6 | 1.460 |
| N6-O7 | 1.444 |
| O7-C8 | 1.355 |
| C8=O9 | 1.193 |
| C8-O10 | 1.330 |
| O10-C11 | 1.435 |
| C5-C12 | 1.536 |
| C12-N13 | 1.453 |
| N13-C14 | 1.460 |
| C12-C15 | 1.514 |
| C15:N16 | 1.320 |
| N16:C17 | 1.339 |
| C17:N18 | 1.322 |
| N18:N19 | 1.335 |
| N19:C20 | 1.326 |
| C20-C21 | 1.507 |
| C21-C22 | 1.532 |
| C22-O23 | 1.411 |
| C21-C4 | 1.521 |
| C20:C15 | 1.412 |

| angle | value (degrees) |
| --- | --- |
| C1-C2-O3 | 111.9 |
| C2-O3-C4 | 114.1 |
| O3-C4-C5 | 107.9 |
| O3-C4-C21 | 107.7 |
| C5-C4-C21 | 113.3 |
| C4-C5-N6 | 112.9 |
| C4-C5-C12 | 111.1 |
| N6-C5-C12 | 114.4 |
| C5-N6-O7 | 107.6 |
| N6-O7-C8 | 112.4 |
| O7-C8-O9 | 127.5 |
| O7-C8-O10 | 105.4 |
| O9-C8-O10 | 127.1 |
| C8-O10-C11 | 113.6 |

CCO[C@H]1[C@H](NOC(=O)OC)[C@H](NC)c2ncnnc2[C@@H]1CO

| bond | length (Å) |
| --- | --- |
| C1-C2 | 1.509 |
| C2-O3 | 1.419 |
| O3-C4 | 1.422 |
| C4-C5 | 1.529 |
| C5-N6 | 1.460 |
| N6-O7 | 1.437 |
| O7-C8 | 1.345 |
| C8=O9 | 1.203 |
| C8-O10 | 1.325 |
| O10-C11 | 1.434 |
| C5-C12 | 1.527 |
| C12-N13 | 1.451 |
| N13-C14 | 1.456 |
| C12-C15 | 1.506 |
| C15:N16 | 1.322 |
| N16:C17 | 1.338 |
| C17:N18 | 1.324 |
| N18:N19 | 1.334 |
| N19:C20 | 1.329 |
| C20-C21 | 1.504 |
| C21-C22 | 1.527 |
| C22-O23 | 1.423 |
| C21-C4 | 1.528 |
| C20:C15 | 1.405 |

| angle | value (degrees) |
| --- | --- |
| C1-C2-O3 | 108.0 |
| C2-O3-C4 | 113.2 |
| O3-C4-C5 | 108.3 |
| O3-C4-C21 | 108.2 |
| C5-C4-C21 | 113.6 |
| C4-C5-N6 | 111.4 |
| C4-C5-C12 | 110.8 |
| N6-C5-C12 | 106.5 |
| C5-N6-O7 | 108.3 |
| N6-O7-C8 | 113.2 |
| O7-C8-O9 | 125.9 |
| O7-C8-O10 | 107.4 |
| O9-C8-O10 | 126.7 |
| C8-O10-C11 | 113.8 |

CCO[C@H]1[C@@H](NOC(=O)OC)[C@H](NC)c2ncnnc2[C@@H]1CO

| bond | length (Å) |
| --- | --- |
| C1-C2 | 1.508 |
| C2-O3 | 1.421 |
| O3-C4 | 1.420 |
| C4-C5 | 1.519 |
| C5-N6 | 1.465 |
| N6-O7 | 1.442 |
| O7-C8 | 1.346 |
| C8=O9 | 1.199 |
| C8-O10 | 1.329 |
| O10-C11 | 1.433 |
| C5-C12 | 1.528 |
| C12-N13 | 1.457 |
| N13-C14 | 1.459 |
| C12-C15 | 1.513 |
| C15:N16 | 1.325 |
| N16:C17 | 1.335 |
| C17:N18 | 1.327 |
| N18:N19 | 1.331 |
| N19:C20 | 1.330 |
| C20-C21 | 1.502 |
| C21-C22 | 1.525 |
| C22-O23 | 1.419 |
| C21-C4 | 1.525 |
| C20:C15 | 1.405 |

| angle | value (degrees) |
| --- | --- |
| C1-C2-O3 | 107.9 |
| C2-O3-C4 | 113.8 |
| O3-C4-C5 | 105.9 |
| O3-C4-C21 | 111.3 |
| C5-C4-C21 | 111.0 |
| C4-C5-N6 | 113.0 |
| C4-C5-C12 | 113.6 |
| N6-C5-C12 | 105.3 |
| C5-N6-O7 | 108.6 |
| N6-O7-C8 | 110.1 |
| O7-C8-O9 | 126.7 |
| O7-C8-O10 | 106.7 |
| O9-C8-O10 | 126.6 |
| C8-O10-C11 | 113.6 |

CCO[C@H]1[C@H](Cl)[C@H](P(C)C)C[C@@]1(C=O)C(=O)OC

| bond | length (Å) |
| --- | --- |
| C1-C2 | 1.515 |
| C2-O3 | 1.425 |
| O3-C4 | 1.412 |
| C4-C5 | 1.529 |
| C5-Cl6 | 1.796 |
| C5-C7 | 1.523 |
| C7-P8 | 1.849 |
| P8-C9 | 1.839 |
| P8-C10 | 1.839 |
| C7-C11 | 1.537 |
| C11-C12 | 1.538 |
| C12-C13 | 1.534 |
| C13=O14 | 1.202 |
| C12-C15 | 1.523 |
| C15=O16 | 1.199 |
| C15-O17 | 1.344 |
| O17-C18 | 1.433 |
| C12-C4 | 1.547 |

| angle | value (degrees) |
| --- | --- |
| C1-C2-O3 | 111.7 |
| C2-O3-C4 | 113.3 |
| O3-C4-C5 | 108.9 |
| O3-C4-C12 | 109.0 |
| C5-C4-C12 | 103.4 |
| C4-C5-Cl6 | 108.1 |
| C4-C5-C7 | 103.1 |
| Cl6-C5-C7 | 112.4 |
| C5-C7-P8 | 116.3 |
| C5-C7-C11 | 104.2 |
| P8-C7-C11 | 113.6 |
| C7-P8-C9 | 97.4 |
| C7-P8-C10 | 98.5 |
| C9-P8-C10 | 99.0 |

CCO[C@H]1[C@H](Cl)[C@@H](P(C)C)C[C@]1(C=O)C(=O)OC

| bond | length (Å) |
| --- | --- |
| C1-C2 | 1.508 |
| C2-O3 | 1.421 |
| O3-C4 | 1.401 |
| C4-C5 | 1.517 |
| C5-Cl6 | 1.779 |
| C5-C7 | 1.521 |
| C7-P8 | 1.851 |
| P8-C9 | 1.836 |
| P8-C10 | 1.839 |
| C7-C11 | 1.539 |
| C11-C12 | 1.552 |
| C12-C13 | 1.528 |
| C13=O14 | 1.203 |
| C12-C15 | 1.513 |
| C15=O16 | 1.204 |
| C15-O17 | 1.341 |
| O17-C18 | 1.435 |
| C12-C4 | 1.555 |

| angle | value (degrees) |
| --- | --- |
| C1-C2-O3 | 107.9 |
| C2-O3-C4 | 113.4 |
| O3-C4-C5 | 110.7 |
| O3-C4-C12 | 114.0 |
| C5-C4-C12 | 103.3 |
| C4-C5-Cl6 | 111.0 |
| C4-C5-C7 | 103.7 |
| Cl6-C5-C7 | 114.5 |
| C5-C7-P8 | 115.0 |
| C5-C7-C11 | 101.4 |
| P8-C7-C11 | 111.5 |
| C7-P8-C9 | 101.1 |
| C7-P8-C10 | 98.2 |
| C9-P8-C10 | 98.0 |

CCO[C@H]1[C@H](Cl)[C@@H](P(C)C)C[C@@]1(C=O)C(=O)OC

| bond | length (Å) |
| --- | --- |
| C1-C2 | 1.508 |
| C2-O3 | 1.421 |
| O3-C4 | 1.409 |
| C4-C5 | 1.539 |
| C5-Cl6 | 1.794 |
| C5-C7 | 1.544 |
| C7-P8 | 1.847 |
| P8-C9 | 1.836 |
| P8-C10 | 1.837 |
| C7-C11 | 1.538 |
| C11-C12 | 1.524 |
| C12-C13 | 1.531 |
| C13=O14 | 1.203 |
| C12-C15 | 1.517 |
| C15=O16 | 1.206 |
| C15-O17 | 1.333 |
| O17-C18 | 1.435 |
| C12-C4 | 1.537 |

| angle | value (degrees) |
| --- | --- |
| C1-C2-O3 | 107.9 |
| C2-O3-C4 | 112.9 |
| O3-C4-C5 | 110.1 |
| O3-C4-C12 | 106.4 |
| C5-C4-C12 | 103.9 |
| C4-C5-Cl6 | 110.5 |
| C4-C5-C7 | 106.7 |
| Cl6-C5-C7 | 111.7 |
| C5-C7-P8 | 111.8 |
| C5-C7-C11 | 105.4 |
| P8-C7-C11 | 112.9 |
| C7-P8-C9 | 98.7 |
| C7-P8-C10 | 98.9 |
| C9-P8-C10 | 99.3 |